# Vibrations (calculated, isolated molecules, harmonic)

## CC[C@@H]1NC(=O)[C@H]1[SiH3], C5H11NOSi

Frequencies (harmonic, cm-1): 59, 96, 124, 135, 163, 198, 246, 363, 372, 443, 502, 578, 596, 671, 743, 787, 850, 886, 934, 939, 961, 965, 1001, 1024, 1081, 1101, 1129, 1147, 1186, 1227, 1277, 1295, 1341, 1393, 1415, 1421, 1495, 1509, 1513, 1843, 2246, 2254, 2276, 3021, 3034, 3039, 3077, 3083, 3112, 3126, 3619
Zero-point energy: 400 kJ/mol
Entropy at 298.15 K (vibrations below 60 cm^-1 counted as 60): 405.4 J/(mol K)
Rotational constants (GHz): 2.093, 1.363, 0.912

## CC[C@@H]1NC(=O)[C@@H]1[Si](C)(C)C, C8H17NOSi

Frequencies (harmonic, cm-1): 43, 78, 93, 95, 120, 142, 153, 166, 174, 187, 210, 217, 234, 244, 278, 376, 430, 469, 528, 593, 651, 683, 692, 705, 711, 729, 768, 787, 820, 853, 867, 873, 893, 945, 973, 1034, 1072, 1106, 1130, 1156, 1184, 1217, 1275, 1288, 1291, 1297, 1307, 1349, 1380, 1416, 1421, 1456, 1460, 1463, 1469, 1471, 1479, 1488, 1508, 1514, 1833, 3025, 3027, 3028, 3029, 3035, 3043, 3072, 3089, 3107, 3108, 3111, 3112, 3116, 3119, 3121, 3122, 3611
Zero-point energy: 626 kJ/mol
Entropy at 298.15 K (vibrations below 60 cm^-1 counted as 60): 503.6 J/(mol K)
Rotational constants (GHz): 1.181, 0.767, 0.564

## CC[C@@H]1NC(=O)[C@H]1c1ccc(C#N)cc1, C12H12N2O

Frequencies (harmonic, cm-1): 30, 55, 67, 88, 116, 147, 168, 195, 252, 257, 326, 336, 373, 407, 416, 442, 506, 541, 554, 559, 636, 654, 720, 741, 779, 796, 837, 863, 886, 910, 946, 978, 995, 1004, 1012, 1043, 1085, 1112, 1131, 1138, 1193, 1198, 1203, 1220, 1231, 1268, 1298, 1309, 1332, 1341, 1344, 1399, 1417, 1424, 1438, 1497, 1510, 1515, 1550, 1605, 1660, 1848, 2280, 3034, 3036, 3048, 3060, 3077, 3108, 3126, 3189, 3198, 3210, 3212, 3622
Zero-point energy: 569 kJ/mol
Entropy at 298.15 K (vibrations below 60 cm^-1 counted as 60): 490.1 J/(mol K)
Rotational constants (GHz): 1.161, 0.333, 0.270

## CC[C@@H]1NC(=O)[C@H]1c1ccc(C(F)(F)F)cc1, C12H12F3NO

Frequencies (harmonic, cm-1): 5, 31, 49, 63, 86, 116, 135, 176, 195, 236, 252, 294, 327, 367, 386, 400, 407, 418, 458, 509, 545, 583, 594, 607, 643, 707, 733, 745, 787, 796, 838, 862, 888, 910, 947, 978, 996, 1002, 1012, 1039, 1084, 1093, 1111, 1133, 1139, 1176, 1195, 1198, 1206, 1212, 1229, 1268, 1299, 1324, 1333, 1345, 1347, 1360, 1399, 1418, 1424, 1442, 1497, 1510, 1515, 1562, 1624, 1668, 1848, 3034, 3036, 3049, 3058, 3077, 3108, 3125, 3188, 3198, 3209, 3214, 3623
Zero-point energy: 586 kJ/mol
Entropy at 298.15 K (vibrations below 60 cm^-1 counted as 60): 527.3 J/(mol K)
Rotational constants (GHz): 0.966, 0.218, 0.189